A relaxed molecule, calculated positions (bohr). Atoms in the order of the SMILES, hydrogens last

**C[S@@](=O)[C@@H]1NC(=O)[C@H]1C1CC1**

Angles: C1–S2–O3 107°, C1–S2–C4 95°, O3–S2–C4 106°, S2–C4–N5 112°, S2–C4–C8 115°, N5–C4–C8 88°, C4–N5–C6 96°, N5–C6–O7 133°, N5–C6–C8 91°, O7–C6–C8 136°, C4–C8–C6 85°, C4–C8–C9 117°, C6–C8–C9 117°, C8–C9–C10 120°, C8–C9–C11 120°, C10–C9–C11 60°, C9–C10–C11 60°, C9–C11–C10 60°

Positions:
C1 -0.385 3.758 -4.268
S2 -0.536 4.877 -1.066
O3 -2.923 6.322 -0.807
C4 -1.151 1.797 0.289
N5 -1.389 1.920 3.011
C6 0.674 0.432 3.512
O7 1.616 -0.304 5.437
C8 1.204 0.087 0.659
C9 1.041 -2.546 -0.369
C10 -0.676 -4.448 0.862
C11 2.145 -4.705 1.108
H12 -2.165 2.840 -4.735
H13 -0.109 5.404 -5.465
H14 1.202 2.465 -4.471
H15 -2.760 0.960 -0.693
H16 -2.602 2.870 4.126
H17 2.962 1.021 0.112
H18 1.202 -2.669 -2.406
H19 -1.666 -5.755 -0.349
H20 -1.706 -3.865 2.525
H21 2.953 -4.262 2.926
H22 3.068 -6.193 0.065